## Conformers of N#C[C@@H]1CC[C@H]([SiH3])CC1, calculated (gas phase, atoms numbered as in the SMILES, hydrogens last, from a machine-learned potential, ±0.4 kJ/mol)

conformer	shape	energy above the lowest (kJ/mol)
1	C2 on C3 axial; Si7 on C6 equatorial	0.00
2	differs in other angles	25.01
3	differs in other angles	25.87